## Reaction enthalpies from bond strengths (calculated, isolated molecules, 298.15 K, bond dissociation enthalpies in kJ/mol, from a machine-learned potential, ±2 kJ/mol)

COOc1ccc(S)cc1 + chlorine (ClCl) → hydrogen chloride (Cl) + COOc1ccc(S)cc1Cl: ΔH -112.2 kJ/mol
  broken: H-C in COOc1ccc(S)cc1 477.8, Cl-Cl in chlorine (ClCl) 242.0
  formed: H-Cl in hydrogen chloride (Cl) 431.1, C-Cl in COOc1ccc(S)cc1Cl 400.9

COP(=O)(OC)c1ccc(N(C)C)cc1 + hydrogen chloride (Cl) → COP(=O)(OC)c1ccc(N(C)C)cc1Cl + hydrogen ([H][H]): ΔH 68.2 kJ/mol
  broken: C-H in COP(=O)(OC)c1ccc(N(C)C)cc1 471.9, Cl-H in hydrogen chloride (Cl) 431.1
  formed: C-Cl in COP(=O)(OC)c1ccc(N(C)C)cc1Cl 399.4, H-H in hydrogen ([H][H]) 435.4

COc1ccc(C)cc1 + bromine (BrBr) → bromomethane (CBr) + COc1ccc(Br)cc1: ΔH -13.9 kJ/mol
  broken: C-C in COc1ccc(C)cc1 433.7, Br-Br in bromine (BrBr) 192.5
  formed: C-Br in bromomethane (CBr) 293.5, C-Br in COc1ccc(Br)cc1 346.6

COc1ccc(CC(=O)O)cc1 + methane (C) → Cc1ccc(CC(=O)O)cc1 + methanol (CO): ΔH -6.5 kJ/mol
  broken: C-O in COc1ccc(CC(=O)O)cc1 426.6, C-H in methane (C) 438.0
  formed: C-C in Cc1ccc(CC(=O)O)cc1 433.0, O-H in methanol (CO) 438.1